Calculated oxime formation with NO by substituent (gas phase, 298.15 K, ±2 kJ/mol)

substituent: molecule, product, reaction enthalpy (kJ/mol)
bromo: C=CCC(=O)CBr, C=CCC(CBr)=NO + O, -53.9
chloro: C=CCC(=O)CCl, C=CCC(CCl)=NO + O, -53.6
trifluoromethyl: C=CCC(=O)CC(F)(F)F, C=CCC(CC(F)(F)F)=NO + O, -53.5
dimethylamino: C=CCC(=O)CN(C)C, C=CCC(CN(C)C)=NO + O, -51.1
oxiranyl: C=CCC(=O)CC1CO1, C=CCC(CC1CO1)=NO + O, -50.1
mercapto: C=CCC(=O)CS, C=CCC(CS)=NO + O, -49.8
phenyl: C=CCC(=O)Cc1ccccc1, C=CCC(Cc1ccccc1)=NO + O, -48.8
4-aminophenyl: C=CCC(=O)Cc1ccc(N)cc1, C=CCC(Cc1ccc(N)cc1)=NO + O, -48.2
H: C=CCC(C)=O, C=CCC(C)=NO + O, -47.8
ethynyl: C#CCC(=O)CC=C, C#CCC(CC=C)=NO + O, -47.7
dimethylphosphino: C=CCC(=O)CP(C)C, C=CCC(CP(C)C)=NO + O, -46.8
isopropyl: C=CCC(=O)CC(C)C, C=CCC(CC(C)C)=NO + O, -46.3
2-furyl: C=CCC(=O)Cc1ccco1, C=CCC(Cc1ccco1)=NO + O, -45.8
amino: C=CCC(=O)CN, C=CCC(CN)=NO + O, -43.0